## Acidities of Cc1cc(COC2CCCSC2)c(C#Cc2ccnnc2)c(N)n1 (calculated, gas phase, 298.15 K, ±0.8 kcal/mol)

ion formed                                 atom  deprotonation enthalpy (kcal/mol)
Cc1cc(COC2CCCSC2)c(C#Cc2ccnnc2)c([NH-])n1  N     347.0